Reaction thermochemistry (computed, isolated molecules, 298.15 K, machine-learned potential, ±3 kJ/mol):

reaction: type; reaction enthalpy (kJ/mol)
Nc1nc(C2CC2)cs1 + ClCl = Nc1nc(C2(Cl)CC2)cs1 + Cl: chlorination of a saturated carbon; -114
C=NCCOC + C = C=NCC + COC: exchange of groups with methane; 22
CC(=O)NCNCF + ClCl = O=C(CCl)NCNCF + Cl: chlorination of a saturated carbon; -109
FC(F)C1NCCCO1 + C = CC1NCCCO1 + FCF: exchange of groups with methane; 16